Deprotonation enthalpies, computed (gas phase, 298.15 K, ±0.02 eV)

NCCS(=O)(=O)NCc1ccccc1

ion formed: atom, deprotonation enthalpy (eV)
NCCS(=O)(=O)[N-]Cc1ccccc1: N, 14.829
NC[CH-]S(=O)(=O)NCc1ccccc1: C, 15.747

CC1CC(C2CC2)C(=O)O1

CC1C[C-](C2CC2)C(=O)O1: C, 15.889